**Enthalpies of homolysis (computed, gas phase, 298.15 K, ±0.5 kcal/mol)**

C#Cc1cc(C=O)cc(C(C)(C)C)c1

bond: radicals formed | enthalpy of homolysis (kcal/mol)
C-C: [C]#C + CC(C)(C)c1c[c]cc(C=O)c1 | 139.6
C-H: [C]#Cc1cc(C=O)cc(C(C)(C)C)c1 + hydrogen atom ([H]) | 131.3
C-H: C#Cc1[c]c(C=O)cc(C(C)(C)C)c1 + hydrogen atom ([H]) | 115.0
C-H: C#Cc1[c]c(C(C)(C)C)cc(C=O)c1 + hydrogen atom ([H]) | 112.7
C-H: C#Cc1cc(C=O)[c]c(C(C)(C)C)c1 + hydrogen atom ([H]) | 112.7
C-H: C#Cc1cc(C=O)cc(C([CH2])(C)C)c1 + hydrogen atom ([H]) | 102.4
C-C: C#Cc1c[c]cc(C=O)c1 + tert-butyl radical (C[C](C)C) | 99.5
C-C: C#Cc1c[c]cc(C(C)(C)C)c1 + formyl radical ([CH]=O) | 99.1
C-H: C#Cc1cc([C]=O)cc(C(C)(C)C)c1 + hydrogen atom ([H]) | 91.1
C-C: C#Cc1cc(C=O)cc([C](C)C)c1 + methyl radical ([CH3]) | 76.1

CC(C)CC=CCO

C-H: CC(C)CC=[C]CO + hydrogen atom ([H]) | 109.9
C-H: CC(C)C[C]=CCO + hydrogen atom ([H]) | 108.1
O-H: CC(C)CC=CC[O] + hydrogen atom ([H]) | 105.5
C-H: [CH2]C(C)CC=CCO + hydrogen atom ([H]) | 101.7
C-C: [CH2]C(C)C + [CH]=CCO | 101.5
C-C: [CH]=CCC(C)C + [CH2]O | 97.9
C-H: C[C](C)CC=CCO + hydrogen atom ([H]) | 97.3
C-C: methyl radical ([CH3]) + C[CH]CC=CCO | 88.8
C-H: CC(C)[CH]C=CCO + hydrogen atom ([H]) | 86.6
C-H: CC(C)CC=C[CH]O + hydrogen atom ([H]) | 80.2
C-O: [CH2]C=CCC(C)C + hydroxyl radical ([OH]) | 79.3
C-C: isopropyl radical (C[CH]C) + [CH2]C=CCO | 73.6

CC(C)(C)c1ccc(C2CC2)[nH]1

C-C: CC(C)(C)c1cc[c][nH]1 + [CH]1CC1 | 119.8
C-H: CC(C)(C)c1c[c]c(C2CC2)[nH]1 + hydrogen atom ([H]) | 119.1
C-H: CC(C)(C)c1[c]cc(C2CC2)[nH]1 + hydrogen atom ([H]) | 118.7
C-H: CC(C)(C)c1ccc(C2[CH]C2)[nH]1 + hydrogen atom ([H]) | 108.6
C-C: tert-butyl radical (C[C](C)C) + [c]1ccc(C2CC2)[nH]1 | 107.1
C-H: [CH2]C(C)(C)c1ccc(C2CC2)[nH]1 + hydrogen atom ([H]) | 101.8
C-H: CC(C)(C)c1ccc([C]2CC2)[nH]1 + hydrogen atom ([H]) | 95.4
N-H: CC(C)(C)C1=CC=C(C2CC2)[N]1 + hydrogen atom ([H]) | 85.2
C-C: methyl radical ([CH3]) + C[C](C)c1ccc(C2CC2)[nH]1 | 73.9